**Computed conformers (isolated molecules, atoms numbered as in the SMILES, hydrogens last, ±0.1 kcal/mol)**

**C/N=C(\Cc1ccc(C#N)cc1)[S@@](C)=O**

| conformer | shape | energy above the lowest (kcal/mol) |
| --- | --- | --- |
| 1 | N2-C3-C4-C5 -87°; C3-C4-C5-C6 -82°; N2-C3-S13-C14 66° | 0.00 |
| 2 | N2-C3-C4-C5 -96°; C3-C4-C5-C6 81°; N2-C3-S13-C14 75° | 0.05 |
| 3 | N2-C3-C4-C5 84°; C3-C4-C5-C6 80°; N2-C3-S13-C14 72° | 0.38 |
| 4 | N2-C3-C4-C5 90°; C3-C4-C5-C6 85°; N2-C3-S13-C14 61° | 0.43 |

**C/N=C(/Cc1ccc(C#N)cc1)SC**

| conformer | shape | energy above the lowest (kcal/mol) |
| --- | --- | --- |
| 1 | N2-C3-C4-C5 105°; C3-C4-C5-C6 143°; N2-C3-S13-C14 176° | 0.00 |
| 2 | N2-C3-C4-C5 -104°; C3-C4-C5-C6 74°; N2-C3-S13-C14 62° | 2.46 |
| 3 | N2-C3-C4-C5 -103°; C3-C4-C5-C6 76°; N2-C3-S13-C14 64° | 2.47 |

**C/N=C(/Cc1ccc(C#N)cc1)c1ccccc1**

| conformer | shape | energy above the lowest (kcal/mol) |
| --- | --- | --- |
| 1 | N2-C3-C4-C5 112°; C3-C4-C5-C6 -75°; N2-C3-C13-C14 119° | 0.00 |
| 2 | N2-C3-C4-C5 -108°; C3-C4-C5-C6 76°; N2-C3-C13-C14 70° | 0.01 |
| 3 | N2-C3-C4-C5 109°; C3-C4-C5-C6 -69°; N2-C3-C13-C14 82° | 0.27 |

**C/N=C(\Cc1ccc(C#N)cc1)c1ccccc1**

| conformer | shape | energy above the lowest (kcal/mol) |
| --- | --- | --- |
| 1 | N2-C3-C4-C5 97°; C3-C4-C5-C6 -23°; N2-C3-C13-C14 13° | 0.00 |
| 2 | N2-C3-C4-C5 84°; C3-C4-C5-C6 14°; N2-C3-C13-C14 -160° | 0.21 |
| 3 | N2-C3-C4-C5 82°; C3-C4-C5-C6 -116°; N2-C3-C13-C14 155° | 1.20 |

**C/N=C(/Cc1ccc(C(F)(F)F)cc1)C(C)(C)C**

| conformer | shape | energy above the lowest (kcal/mol) |
| --- | --- | --- |
| 1 | N2-C3-C4-C5 -100°; C3-C4-C5-C6 52°; C7-C8-C9-F10 -72°; N2-C3-C15-C16 73° | 0.00 |
| 2 | N2-C3-C4-C5 100°; C3-C4-C5-C6 126°; C7-C8-C9-F10 -37°; N2-C3-C15-C16 47° | 0.05 |
| 3 | N2-C3-C4-C5 -2°; C3-C4-C5-C6 92°; C7-C8-C9-F10 86°; N2-C3-C15-C16 -165° | 1.61 |

**C/N=C(\Cc1ccc(C(F)(F)F)cc1)C(C)(C)C**

| conformer | shape | energy above the lowest (kcal/mol) |
| --- | --- | --- |
| 1 | N2-C3-C4-C5 87°; C3-C4-C5-C6 -18°; C7-C8-C9-F10 116°; N2-C3-C15-C16 107° | 0.00 |
| 2 | N2-C3-C4-C5 83°; C3-C4-C5-C6 161°; C7-C8-C9-F10 131°; N2-C3-C15-C16 109° | 0.00 |
| 3 | N2-C3-C4-C5 88°; C3-C4-C5-C6 158°; C7-C8-C9-F10 88°; N2-C3-C15-C16 -133° | 0.01 |
| 4 | N2-C3-C4-C5 68°; C3-C4-C5-C6 -168°; C7-C8-C9-F10 118°; N2-C3-C15-C16 -5° | 0.16 |
| 5 | N2-C3-C4-C5 63°; C3-C4-C5-C6 -155°; C7-C8-C9-F10 -166°; N2-C3-C15-C16 -2° | 0.21 |